**Calculated conformers (isolated molecules, atoms numbered as in the SMILES, hydrogens last, ±0.004 eV)**

**COC(=O)C#Cc1nc(CCO)nc(P(C)C)n1**

conformer  shape                                                                                                                                   ΔE (eV)
1          C1-O2-C3-O4 0°; N8-C9-C10-C11 17°; C9-C10-C11-O12 -68°; C10-C11-O12-H26 65°; N13-C14-P15-C16 145°; hydrogen bond O12-H···N8 2.14 Å      0.000
2          C1-O2-C3-O4 0°; N8-C9-C10-C11 -148°; C9-C10-C11-O12 -70°; C10-C11-O12-H26 56°; N13-C14-P15-C16 -137°; hydrogen bond O12-H···N13 2.06 Å  0.002
3          C1-O2-C3-O4 0°; N8-C9-C10-C11 -142°; C9-C10-C11-O12 -70°; C10-C11-O12-H26 54°; N13-C14-P15-C16 -34°; hydrogen bond O12-H···N13 2.05 Å   0.007
4          C1-O2-C3-O4 0°; N8-C9-C10-C11 -54°; C9-C10-C11-O12 -62°; C10-C11-O12-H26 171°; N13-C14-P15-C16 -41°                                     0.088
5          C1-O2-C3-O4 0°; N8-C9-C10-C11 -54°; C9-C10-C11-O12 -62°; C10-C11-O12-H26 172°; N13-C14-P15-C16 -44°                                     0.090

**COC(=O)C#Cn1cc(F)cc1Oc1ncccc1Cl**

conformer  shape                                                       ΔE (eV)
1          C1-O2-C3-O4 0°; C11-C12-O13-C14 -117°; C12-O13-C14-N15 15°  0.000
2          C1-O2-C3-O4 0°; C11-C12-O13-C14 115°; C12-O13-C14-N15 -11°  0.000
3          C1-O2-C3-O4 1°; C11-C12-O13-C14 113°; C12-O13-C14-N15 -10°  0.005
4          C1-O2-C3-O4 1°; C11-C12-O13-C14 112°; C12-O13-C14-N15 -7°   0.005

**COC(=O)C#Cn1cnc(O[C@@H](C)CC[C@@H]2CCCNCC2)n1**

conformer  shape                                                                                                  ΔE (eV)
1          C1-O2-C3-O4 0°; N9-C10-O11-C12 4°; C10-O11-C12-C13 80°; O11-C12-C14-C15 65°; C12-C14-C15-C16 179°      0.000
2          C1-O2-C3-O4 0°; N9-C10-O11-C12 -180°; C10-O11-C12-C13 81°; O11-C12-C14-C15 65°; C12-C14-C15-C16 -179°  0.009
3          C1-O2-C3-O4 0°; N9-C10-O11-C12 179°; C10-O11-C12-C13 82°; O11-C12-C14-C15 179°; C12-C14-C15-C16 -56°   0.015
4          C1-O2-C3-O4 0°; N9-C10-O11-C12 5°; C10-O11-C12-C13 79°; O11-C12-C14-C15 66°; C12-C14-C15-C16 -177°     0.028
5          C1-O2-C3-O4 0°; N9-C10-O11-C12 5°; C10-O11-C12-C13 80°; O11-C12-C14-C15 57°; C12-C14-C15-C16 61°       0.052